# Calculated enthalpies of homolysis (gas phase, 298.15 K, ±0.5 kcal/mol)

## Nc1cccc(F)n1

{"bond": "N-H", "radicals_formed": "[NH]c1cccc(F)n1 + hydrogen atom ([H])", "enthalpy_of_homolysis_kcal_per_mol": 95.0}
{"bond": "C-N", "radicals_formed": "amino radical ([NH2]) + Fc1ccc[c]n1", "enthalpy_of_homolysis_kcal_per_mol": 106.7}
{"bond": "C-H", "radicals_formed": "Nc1c[c]cc(F)n1 + hydrogen atom ([H])", "enthalpy_of_homolysis_kcal_per_mol": 112.8}
{"bond": "C-H", "radicals_formed": "Nc1[c]ccc(F)n1 + hydrogen atom ([H])", "enthalpy_of_homolysis_kcal_per_mol": 114.7}
{"bond": "C-H", "radicals_formed": "Nc1cc[c]c(F)n1 + hydrogen atom ([H])", "enthalpy_of_homolysis_kcal_per_mol": 116.5}
{"bond": "C-F", "radicals_formed": "Nc1ccc[c]n1 + fluorine atom ([F])", "enthalpy_of_homolysis_kcal_per_mol": 126.8}

## Nc1cccc(N)n1

{"bond": "N-H", "radicals_formed": "[NH]c1cccc(N)n1 + hydrogen atom ([H])", "enthalpy_of_homolysis_kcal_per_mol": 93.4}
{"bond": "C-N", "radicals_formed": "amino radical ([NH2]) + Nc1ccc[c]n1", "enthalpy_of_homolysis_kcal_per_mol": 105.1}
{"bond": "C-H", "radicals_formed": "Nc1c[c]cc(N)n1 + hydrogen atom ([H])", "enthalpy_of_homolysis_kcal_per_mol": 112.1}
{"bond": "C-H", "radicals_formed": "Nc1[c]ccc(N)n1 + hydrogen atom ([H])", "enthalpy_of_homolysis_kcal_per_mol": 114.5}

## Nc1cccc(O)n1

{"bond": "O-H", "radicals_formed": "Nc1cccc([O])n1 + hydrogen atom ([H])", "enthalpy_of_homolysis_kcal_per_mol": 92.7}
{"bond": "N-H", "radicals_formed": "[NH]c1cccc(O)n1 + hydrogen atom ([H])", "enthalpy_of_homolysis_kcal_per_mol": 93.7}
{"bond": "C-N", "radicals_formed": "amino radical ([NH2]) + Oc1ccc[c]n1", "enthalpy_of_homolysis_kcal_per_mol": 106.0}
{"bond": "C-H", "radicals_formed": "Nc1c[c]cc(O)n1 + hydrogen atom ([H])", "enthalpy_of_homolysis_kcal_per_mol": 112.5}
{"bond": "C-H", "radicals_formed": "Nc1[c]ccc(O)n1 + hydrogen atom ([H])", "enthalpy_of_homolysis_kcal_per_mol": 114.8}
{"bond": "C-O", "radicals_formed": "Nc1ccc[c]n1 + hydroxyl radical ([OH])", "enthalpy_of_homolysis_kcal_per_mol": 114.9}
{"bond": "C-H", "radicals_formed": "Nc1cc[c]c(O)n1 + hydrogen atom ([H])", "enthalpy_of_homolysis_kcal_per_mol": 116.2}

## Nc1cccc(S)n1

{"bond": "S-H", "radicals_formed": "Nc1cccc([S])n1 + hydrogen atom ([H])", "enthalpy_of_homolysis_kcal_per_mol": 84.9}
{"bond": "C-S", "radicals_formed": "Nc1ccc[c]n1 + sulfanyl radical ([SH])", "enthalpy_of_homolysis_kcal_per_mol": 85.2}
{"bond": "N-H", "radicals_formed": "[NH]c1cccc(S)n1 + hydrogen atom ([H])", "enthalpy_of_homolysis_kcal_per_mol": 94.6}
{"bond": "C-N", "radicals_formed": "amino radical ([NH2]) + Sc1ccc[c]n1", "enthalpy_of_homolysis_kcal_per_mol": 105.7}
{"bond": "C-H", "radicals_formed": "Nc1c[c]cc(S)n1 + hydrogen atom ([H])", "enthalpy_of_homolysis_kcal_per_mol": 112.2}
{"bond": "C-H", "radicals_formed": "Nc1[c]ccc(S)n1 + hydrogen atom ([H])", "enthalpy_of_homolysis_kcal_per_mol": 114.0}
{"bond": "C-H", "radicals_formed": "Nc1cc[c]c(S)n1 + hydrogen atom ([H])", "enthalpy_of_homolysis_kcal_per_mol": 115.0}

## O=Cc1cccc(F)n1

{"bond": "C-H", "radicals_formed": "O=[C]c1cccc(F)n1 + hydrogen atom ([H])", "enthalpy_of_homolysis_kcal_per_mol": 93.6}
{"bond": "C-C", "radicals_formed": "formyl radical ([CH]=O) + Fc1ccc[c]n1", "enthalpy_of_homolysis_kcal_per_mol": 94.7}
{"bond": "C-H", "radicals_formed": "O=Cc1c[c]cc(F)n1 + hydrogen atom ([H])", "enthalpy_of_homolysis_kcal_per_mol": 113.1}
{"bond": "C-H", "radicals_formed": "O=Cc1cc[c]c(F)n1 + hydrogen atom ([H])", "enthalpy_of_homolysis_kcal_per_mol": 115.5}
{"bond": "C-H", "radicals_formed": "O=Cc1[c]ccc(F)n1 + hydrogen atom ([H])", "enthalpy_of_homolysis_kcal_per_mol": 116.6}
{"bond": "C-F", "radicals_formed": "O=Cc1ccc[c]n1 + fluorine atom ([F])", "enthalpy_of_homolysis_kcal_per_mol": 126.4}

## O=Cc1cccc(O)n1

{"bond": "C-H", "radicals_formed": "O=[C]c1cccc(O)n1 + hydrogen atom ([H])", "enthalpy_of_homolysis_kcal_per_mol": 93.1}
{"bond": "C-C", "radicals_formed": "formyl radical ([CH]=O) + Oc1ccc[c]n1", "enthalpy_of_homolysis_kcal_per_mol": 94.8}
{"bond": "O-H", "radicals_formed": "[O]c1cccc(C=O)n1 + hydrogen atom ([H])", "enthalpy_of_homolysis_kcal_per_mol": 97.9}
{"bond": "C-H", "radicals_formed": "O=Cc1c[c]cc(O)n1 + hydrogen atom ([H])", "enthalpy_of_homolysis_kcal_per_mol": 112.8}
{"bond": "C-H", "radicals_formed": "O=Cc1cc[c]c(O)n1 + hydrogen atom ([H])", "enthalpy_of_homolysis_kcal_per_mol": 115.2}
{"bond": "C-O", "radicals_formed": "O=Cc1ccc[c]n1 + hydroxyl radical ([OH])", "enthalpy_of_homolysis_kcal_per_mol": 115.4}
{"bond": "C-H", "radicals_formed": "O=Cc1[c]ccc(O)n1 + hydrogen atom ([H])", "enthalpy_of_homolysis_kcal_per_mol": 116.5}

## Oc1cccc(Br)n1

{"bond": "C-Br", "radicals_formed": "Oc1ccc[c]n1 + bromine atom ([Br])", "enthalpy_of_homolysis_kcal_per_mol": 78.4}
{"bond": "O-H", "radicals_formed": "[O]c1cccc(Br)n1 + hydrogen atom ([H])", "enthalpy_of_homolysis_kcal_per_mol": 96.3}
{"bond": "C-H", "radicals_formed": "Oc1c[c]cc(Br)n1 + hydrogen atom ([H])", "enthalpy_of_homolysis_kcal_per_mol": 112.8}
{"bond": "C-O", "radicals_formed": "hydroxyl radical ([OH]) + Brc1ccc[c]n1", "enthalpy_of_homolysis_kcal_per_mol": 115.7}
{"bond": "C-H", "radicals_formed": "Oc1[c]ccc(Br)n1 + hydrogen atom ([H])", "enthalpy_of_homolysis_kcal_per_mol": 115.7}
{"bond": "C-H", "radicals_formed": "Oc1cc[c]c(Br)n1 + hydrogen atom ([H])", "enthalpy_of_homolysis_kcal_per_mol": 115.9}

## Oc1cccc(O)n1

{"bond": "O-H", "radicals_formed": "[O]c1cccc(O)n1 + hydrogen atom ([H])", "enthalpy_of_homolysis_kcal_per_mol": 92.7}
{"bond": "C-H", "radicals_formed": "Oc1c[c]cc(O)n1 + hydrogen atom ([H])", "enthalpy_of_homolysis_kcal_per_mol": 112.9}
{"bond": "C-O", "radicals_formed": "hydroxyl radical ([OH]) + Oc1ccc[c]n1", "enthalpy_of_homolysis_kcal_per_mol": 115.2}
{"bond": "C-H", "radicals_formed": "Oc1[c]ccc(O)n1 + hydrogen atom ([H])", "enthalpy_of_homolysis_kcal_per_mol": 116.5}